# Tautomers, calculated (gas phase, 298.15 K, ±1.2 to 4 kJ/mol)

tautomer A: tautomer B; ΔH (A to B) (kJ/mol); ΔG (A to B) (kJ/mol)
Nc1cc(C=O)[nH]n1: NC1=CC(C=O)N=N1; 124.1; 122.2
Nc1cc(C=O)[nH]n1: N=C1CC(=CO)N=N1; 122.5; 123.4
Nc1cc(C=O)[nH]n1: NC1=CC(=CO)N=N1; 93.1; 94.4
Nc1cc(C=O)[nH]n1: Nc1cc(C=O)n[nH]1; 9.8; 8.5
O=C(NCC(=O)C1CCCC(CNc2cnon2)C1)c1nnon1: O=C(NCC(O)=C1CCCC(CNc2cnon2)C1)c1nnon1; 43.3; 48.3
O=C(NCC(=O)C1CCCC(CNc2cnon2)C1)c1nnon1: O=C(CN=C(O)c1nnon1)C1CCCC(CN=c2cno[nH]2)C1; 154.7; 158.8
O=C(NCC(=O)C1CCCC(CNc2cnon2)C1)c1nnon1: O=C(N=CC(O)=C1CCCC(CNc2cnon2)C1)C1=NONN1; 220.5; 220.7
O=C(NCC(=O)C1CCCC(CNc2cnon2)C1)c1nnon1: O=C(NC=C(O)C1CCCC(CNc2cnon2)C1)c1nnon1; 34.8; 37.9
Cc1cnc[nH]1: Cc1c[nH]cn1; -2.6; -2.7